Proton affinities of C=C(C)CC=N, computed (gas phase, 298.15 K, ±1.8 kJ/mol)

| ion formed | atom | proton affinity (kJ/mol) |
| --- | --- | --- |
| C=C(C)CC=[NH2+] | N | 927 |